Relaxed molecules, computed positions (Å). Atoms in the order of the SMILES, hydrogens last

Positions:
C1 -0.332 -2.564 -1.637
C2 0.946 -2.660 -1.272
O3 1.645 -1.828 -0.458
C4 0.923 -0.742 0.077
C5 1.907 0.146 0.767
C6 1.915 1.482 0.655
C7 1.004 2.225 -0.149
C8 0.241 2.870 -0.831
C9 -0.684 3.635 -1.659
C10 -0.089 -1.233 1.113
O11 0.068 -2.179 1.832
O12 -1.154 -0.420 1.142
C13 -2.109 -0.742 2.161
H14 -0.729 -3.317 -2.299
H15 -0.996 -1.782 -1.305
H16 1.584 -3.462 -1.615
H17 0.396 -0.192 -0.705
H18 2.629 -0.353 1.399
H19 2.655 2.048 1.205
H20 -1.141 4.437 -1.085
H21 -0.165 4.076 -2.508
H22 -1.477 2.993 -2.041
H23 -2.875 0.021 2.092
H24 -2.528 -1.729 1.983
H25 -1.633 -0.726 3.138

Bonds of each atom but hydrogen, with their lengths:
C1: C2 1.333, H14 1.078, H15 1.078
C2: C1 1.333, O3 1.358, H16 1.081
O3: C2 1.358, C4 1.410
C4: O3 1.410, C5 1.494, C10 1.529, H17 1.092
C5: C4 1.494, C6 1.341, H18 1.082
C6: C5 1.341, C7 1.424, H19 1.082
C7: C6 1.424, C8 1.210
C8: C7 1.210, C9 1.458
C9: C8 1.458, H20 1.087, H21 1.088, H22 1.089
C10: C4 1.529, O11 1.199, O12 1.340
O11: C10 1.199
O12: C10 1.340, C13 1.433
C13: O12 1.433, H23 1.083, H24 1.087, H25 1.087

Double bonds: C1=C2, C5=C6, C10=O11
Triple bond: C7#C8

SMILES: C=CO[C@H](/C=C\C#CC)C(=O)OC

---

Positions:
N1 2.008 -2.189 -1.454
C2 1.911 -0.878 -1.098
O3 2.853 -0.112 -1.190
C4 0.575 -0.475 -0.584
C5 0.350 0.794 -0.240
C6 -0.903 1.326 0.322
C7 -2.069 0.436 0.707
C8 -1.230 1.058 1.760
F9 -1.781 2.076 2.482
H10 2.869 -2.508 -1.857
H11 1.213 -2.797 -1.450
H12 -0.200 -1.229 -0.515
H13 1.175 1.489 -0.358
H14 -1.176 2.323 0.003
H15 -3.052 0.858 0.570
H16 -1.993 -0.630 0.555
H17 -0.552 0.458 2.349

Bonds of each atom but hydrogen, with their lengths:
N1: C2 1.362, H10 1.003, H11 1.001
C2: N1 1.362, O3 1.218, C4 1.487
O3: C2 1.218
C4: C2 1.487, C5 1.334, H12 1.083
C5: C4 1.334, C6 1.473, H13 1.085
C6: C5 1.473, C7 1.517, C8 1.499, H14 1.082
C7: C6 1.517, C8 1.483, H15 1.078, H16 1.079
C8: C6 1.499, C7 1.483, F9 1.364, H17 1.080
F9: C8 1.364

Double bonds: C2=O3, C4=C5

SMILES: NC(=O)/C=C/[C@H]1C[C@@H]1F

---

Positions:
C1 -0.953 2.456 1.042
O2 0.297 1.824 1.290
C3 0.243 0.415 1.332
O4 -0.699 -0.039 2.264
C5 1.661 -0.025 1.704
C6 2.182 0.613 2.969
F7 1.384 0.234 4.060
C8 -0.141 -0.159 -0.023
C9 0.392 0.411 -1.177
C10 0.090 -0.112 -2.427
C11 -0.747 -1.218 -2.522
C12 -1.126 -1.779 -3.860
F13 -1.041 -3.115 -3.880
F14 -0.351 -1.316 -4.844
F15 -2.392 -1.471 -4.181
C16 -1.281 -1.796 -1.376
C17 -0.977 -1.267 -0.129
H18 -1.672 2.217 1.824
H19 -0.754 3.523 1.038
H20 -1.362 2.159 0.075
H21 -0.318 0.073 3.140
H22 2.335 0.253 0.891
H23 1.673 -1.111 1.793
H24 2.146 1.697 2.912
H25 3.194 0.279 3.189
H26 1.032 1.278 -1.094
H27 0.501 0.335 -3.320
H28 -1.930 -2.657 -1.459
H29 -1.391 -1.703 0.767

Bonds of each atom but hydrogen, with their lengths:
C1: O2 1.422, H18 1.089, H19 1.085, H20 1.091
O2: C1 1.422, C3 1.411
C3: O2 1.411, O4 1.401, C5 1.531, C8 1.521
O4: C3 1.401, H21 0.962
C5: C3 1.531, C6 1.510, H22 1.092, H23 1.090
C6: C5 1.510, F7 1.404, H24 1.086, H25 1.088
F7: C6 1.404
C8: C3 1.521, C9 1.393, C17 1.392
C9: C8 1.393, C10 1.388, H26 1.081
C10: C9 1.388, C11 1.390, H27 1.080
C11: C10 1.390, C12 1.500, C16 1.390
C12: C11 1.500, F13 1.339, F14 1.335, F15 1.342
F13: C12 1.339
F14: C12 1.335
F15: C12 1.342
C16: C11 1.390, C17 1.388, H28 1.081
C17: C8 1.392, C16 1.388, H29 1.079

Aromatic bonds: C8:C9, C8:C17, C9:C10, C10:C11, C11:C16, C16:C17

SMILES: CO[C@](O)(CCF)c1ccc(C(F)(F)F)cc1

---

Positions:
N1 0.511 2.598 -0.690
C2 0.150 1.507 -0.819
C3 -0.317 0.156 -1.027
N4 0.595 -0.972 -0.866
C5 -0.440 -0.779 0.140
C6 -0.013 -0.278 1.478
O7 1.110 0.116 1.682
H8 -1.030 0.054 -1.832
H9 1.466 -0.632 -0.461
H10 -1.260 -1.485 0.123
H11 -0.774 -0.286 2.271

Bonds of each atom but hydrogen, with their lengths:
N1: C2 1.156
C2: N1 1.156, C3 1.444
C3: C2 1.444, N4 1.459, C5 1.500, H8 1.080
N4: C3 1.459, C5 1.456, H9 1.019
C5: C3 1.500, N4 1.456, C6 1.491, H10 1.082
C6: C5 1.491, O7 1.207, H11 1.099
O7: C6 1.207

Double bond: C6=O7
Triple bond: N1#C2

SMILES: N#C[C@H]1N[C@H]1C=O